Heart of single atoms of H, O and S, H6S7O7, calculated:

Start (Å):
S (0.05, 1.28, -0.00); O (0.59, 2.56, 0.07); H (1.64, 2.99, -0.13); S (2.92, 3.09, -0.04); O (3.93, 2.21, -0.03); H (4.16, 1.01, -0.04); S (3.86, -0.20, -0.02); O (2.96, -1.21, -0.06); H (2.17, -2.07, -0.05); S (1.22, -2.92, -0.01); O (0.36, -3.91, 0.04); H (-1.17, -2.99, 0.16); S (-2.08, -2.02, 0.11); O (-3.03, -1.15, -0.03); H (-3.78, -0.22, 0.01); S (-4.23, 1.05, 0.03); O (-3.85, 2.27, -0.02); H (-2.87, 3.05, -0.03); S (-1.70, 3.10, -0.09); O (-0.55, 2.50, -0.03)

Relaxed: HS2O2 and 5 HSO
Energy released: 4699 kJ/mol, ±2%

Relaxed positions (Å):
S (0.40, 0.49, 1.03); O (1.40, 1.47, 1.79); H (1.87, 2.03, 1.13); S (2.73, 3.32, -0.41); O (3.92, 2.55, -1.17); H (3.91, 1.61, -0.89); S (3.24, -0.41, -0.33); O (2.76, -0.67, -1.85); H (2.14, -1.43, -1.86); S (0.28, -2.62, -1.74); O (0.23, -2.76, -0.14); H (-0.70, -2.94, 0.12); S (-2.82, -2.27, 0.36); O (-2.13, -0.86, 0.00); H (-2.79, -0.14, 0.13); S (-4.56, 1.12, 0.49); O (-4.16, 2.66, 0.74); H (-3.18, 2.78, 0.71); S (-0.94, 3.06, 0.78); O (-1.02, 1.45, 0.92)

Heated to 2200 K, 1.5 ps at each temperature: H2S3O2, HSO2 and 3 HSO

House of single atoms of F and Li, Li8F8:

Start (Å):
F (-4.26, 0.11, -0.02); Li (-2.42, 0.10, 0.02); F (-0.23, -0.02, -0.09); Li (1.74, -0.05, -0.03); F (3.68, 0.00, -0.02); Li (4.16, 1.46, -0.02); F (4.13, 3.38, 0.01); Li (4.21, 5.44, 0.03); F (3.02, 6.89, -0.02); Li (1.48, 8.28, 0.02); F (0.12, 9.77, -0.04); Li (-1.16, 8.70, 0.01); F (-2.64, 7.17, -0.09); Li (-4.03, 5.81, -0.04); F (-4.27, 3.93, 0.06); Li (-4.14, 1.93, 0.06)

Relaxed: Li8F8
Energy released: 4.6 eV, ±2%

Ladder of single atoms of Cl and Na, Na6Cl10:

Start (Å):
Cl -0.06 2.54 -0.10
Cl 0.04 5.04 0.01
Cl -0.00 7.61 0.07
Cl -0.02 10.16 -0.02
Na 0.05 12.81 0.06
Cl -0.05 15.24 0.00
Cl 5.28 -0.01 0.06
Na 5.26 2.58 -0.00
Na 5.40 5.12 -0.10
Na 5.48 7.65 0.03
Na 5.34 10.11 -0.02
Cl 5.32 12.65 0.10
Cl 5.38 15.17 0.06
Cl 2.73 2.85 0.02
Cl 2.69 7.96 -0.02
Na 2.66 12.96 0.05

Relaxed: Na6Cl10
Energy released: 1559 kJ/mol, ±2%

Relaxed positions (Å):
Cl 3.08 3.43 0.82
Cl 1.24 5.96 0.76
Cl 0.28 7.71 0.63
Cl 0.18 11.05 -0.08
Na -0.61 13.26 0.92
Cl 1.38 14.03 2.19
Cl 6.00 5.98 -0.24
Na 5.73 3.64 0.70
Na 3.61 5.24 -1.32
Na 5.15 8.34 -0.89
Na 1.84 9.41 -1.21
Cl 3.59 9.39 1.16
Cl 4.18 10.98 -0.78
Cl 4.27 2.57 -1.29
Cl 3.14 7.54 -2.40
Na 2.44 11.91 1.24

Heated to 2200 K, 1.5 ps at each temperature: Na4Cl5, Na2Cl2, Cl2 (chlorine) and Cl

Spiral of single atoms of S and Zn, Zn14S15:

Start (Å):
S -0.60 1.37 -0.05
Zn -2.35 -0.09 -0.04
S -1.86 -2.33 -0.03
Zn 0.21 -3.53 0.05
S 2.49 -3.07 0.01
Zn 4.15 -1.35 -0.03
S 4.67 0.91 0.08
Zn 3.91 3.21 0.04
S 2.22 4.86 0.00
Zn -0.10 5.75 0.15
S -2.31 5.47 -0.03
Zn -4.34 4.47 0.07
S -5.91 2.73 -0.03
Zn -6.69 0.50 -0.03
S -6.80 -1.95 -0.06
Zn -6.10 -4.08 -0.09
S -4.70 -5.93 -0.02
Zn -2.69 -7.22 0.00
S -0.40 -7.96 -0.02
Zn 2.04 -7.93 0.10
S 4.34 -7.21 -0.02
Zn 6.17 -5.85 0.06
S 7.77 -4.13 -0.09
Zn 8.77 -1.99 -0.07
S 9.10 0.41 -0.03
Zn 8.90 2.64 0.02
S 8.24 5.02 -0.08
Zn 6.75 6.89 0.08
S 5.17 8.66 0.02

Relaxed: Zn14S15
Energy released: 642 kcal/mol, ±2%

Relaxed positions (Å):
S (0.64, 0.98, 0.03); Zn (-1.30, -0.01, -0.65); S (-1.85, -2.12, -1.01); Zn (0.06, -3.12, -1.56); S (2.32, -2.94, -1.84); Zn (3.94, -1.62, -1.11); S (5.10, 0.34, -1.27); Zn (4.40, 2.41, -1.49); S (2.74, 3.66, -2.41); Zn (1.08, 2.80, -1.23); S (-0.22, 4.58, -0.21); Zn (-1.04, 2.57, 0.49); S (-2.98, 1.62, -0.18); Zn (-3.60, 0.10, 1.25); S (-3.97, -1.60, 2.41); Zn (-2.87, -3.00, 1.04); S (-2.80, -5.18, 1.43); Zn (-1.35, -5.51, -0.05); S (0.08, -5.46, -1.68); Zn (2.05, -4.92, -0.60); S (2.96, -5.67, 1.25); Zn (4.29, -4.04, 1.12); S (5.58, -2.48, 0.35); Zn (5.56, -0.27, 0.95); S (5.77, 0.96, 2.75); Zn (5.52, 2.65, 1.50); S (5.36, 4.10, -0.10); Zn (3.14, 4.62, -0.31); S (1.43, 4.80, 1.09)

Table of single atoms of Al and O, Al18O4:

Start (Å):
Al -3.76 -2.54 -0.14
Al -2.00 -2.42 -0.01
Al -0.31 -2.51 -0.09
Al 1.57 -2.54 -0.08
Al 3.36 -2.65 -0.00
Al 3.68 -1.15 -0.09
Al 3.71 0.77 0.04
Al 3.61 2.56 -0.09
Al 1.91 2.49 -0.02
Al 0.15 2.38 0.04
Al -1.54 2.49 -0.03
Al -3.44 2.50 0.00
Al -3.70 1.11 0.07
Al -3.70 -0.75 -0.07
O -3.67 -2.50 -1.86
O -3.72 -2.43 -3.72
Al -3.77 2.46 -1.74
Al -3.67 2.54 -3.77
O 3.74 -2.45 -1.82
O 3.81 -2.45 -3.74
Al 3.78 2.42 -1.94
Al 3.75 2.44 -3.71

Relaxed: Al18O4
Energy released: 112.8 eV, ±2%

Wheel of single atoms of H and N, H13N13:

Start (Å):
H 2.83 1.06 -0.03
N 2.26 2.00 -0.01
H 1.51 2.58 0.11
N 0.50 2.89 0.12
H -0.51 2.95 -0.03
N -1.53 2.66 -0.01
H -2.28 2.04 0.09
N -2.77 1.02 -0.06
H -3.07 -0.02 0.03
N -2.77 -1.08 -0.05
H -2.25 -1.83 0.07
N -1.49 -2.70 -0.01
H -0.62 -2.91 -0.11
N 0.48 -3.00 0.01
H 1.53 -2.75 0.05
N 2.30 -1.85 -0.05
H 2.77 -0.99 -0.10
N -2.00 0.08 -0.09
H -1.15 -0.05 -0.01
N 0.05 -0.05 -0.04
H 1.07 0.07 -0.04
N 1.92 -0.07 -0.07
H 0.12 -2.09 -0.04
N 0.07 -0.92 -0.02
H -0.03 0.91 -0.02
N -0.08 2.08 0.02

Relaxed: 2 H3N3, H2N2, 2 H2N, HN and N2
Energy released: 62.7 eV, ±2%

Heated to 2200 K, 1.5 ps at each temperature: H3N3, H3N, H2N2, 2 H2N, 2 N2 (nitrogen) and HN